Conformers, computed (gas phase, atoms numbered as in the SMILES, hydrogens last, ±0.1 kcal/mol)

O=C[C@H]1CCCC[C@@](Cl)(C(=O)O[C@@H]2CCCCS2)C1:

conformer: shape | ΔE (kcal/mol)
- 1: O1-C2-C3-C4 -122°; C7-C8-C10-O11 -120°; C8-C10-O12-C13 -180°; C10-O12-C13-C14 -86°; O12 on C13 equatorial | 0.00
- 2: O1-C2-C3-C4 103°; C7-C8-C10-O11 -8°; C8-C10-O12-C13 178°; C10-O12-C13-C14 -86°; O12 on C13 equatorial | 0.12
- 3: O1-C2-C3-C4 -122°; C7-C8-C10-O11 -10°; C8-C10-O12-C13 175°; C10-O12-C13-C14 -90°; O12 on C13 equatorial | 0.15
- 4: O1-C2-C3-C4 3°; C7-C8-C10-O11 133°; C8-C10-O12-C13 -176°; C10-O12-C13-C14 -87°; O12 on C13 equatorial | 0.46
- 5: O1-C2-C3-C4 -121°; C7-C8-C10-O11 -127°; C8-C10-O12-C13 177°; C10-O12-C13-C14 -88°; O12 on C13 equatorial | 0.77

COP(=O)(OC)OCCSC:

- 1: C1-O2-P3-O4 -44°; O2-P3-O5-C6 -171°; O2-P3-O7-C8 85°; P3-O7-C8-C9 90°; O7-C8-C9-S10 -178° | 0.00
- 2: C1-O2-P3-O4 44°; O2-P3-O5-C6 -74°; O2-P3-O7-C8 -48°; P3-O7-C8-C9 154°; O7-C8-C9-S10 -64° | 0.24
- 3: C1-O2-P3-O4 177°; O2-P3-O5-C6 -86°; O2-P3-O7-C8 168°; P3-O7-C8-C9 -91°; O7-C8-C9-S10 176° | 0.78
- 4: C1-O2-P3-O4 -46°; O2-P3-O5-C6 -176°; O2-P3-O7-C8 96°; P3-O7-C8-C9 82°; O7-C8-C9-S10 57° | 0.85
- 5: C1-O2-P3-O4 42°; O2-P3-O5-C6 -84°; O2-P3-O7-C8 170°; P3-O7-C8-C9 172°; O7-C8-C9-S10 -74° | 0.99

N#C[C@](N)(F)CCl:

- 1: C2-C3-N4-H8 -59°; C2-C3-C6-Cl7 -178° | 0.00
- 2: C2-C3-N4-H8 -53°; C2-C3-C6-Cl7 60° | 1.85
- 3: C2-C3-N4-H8 -38°; C2-C3-C6-Cl7 -65° | 2.43
- 4: C2-C3-N4-H8 64°; C2-C3-C6-Cl7 53° | 4.61

FC(F)(F)O[N@]1C[C@H]1C1CC1:

- 1: F1-C2-O5-N6 61°; C2-O5-N6-C7 -167°; C7-C8-C9-C10 54° | 0.00
- 2: F1-C2-O5-N6 -179°; C2-O5-N6-C7 177°; C7-C8-C9-C10 169° | 0.96
- 3: F1-C2-O5-N6 -178°; C2-O5-N6-C7 175°; C7-C8-C9-C10 -63° | 0.97
- 4: F1-C2-O5-N6 179°; C2-O5-N6-C7 -137°; C7-C8-C9-C10 172° | 1.20

FC(F)(F)O[N@]1C[C@@H]1C1CC1:

- 1: F1-C2-O5-N6 63°; C2-O5-N6-C7 -174°; C7-C8-C9-C10 128° | 0.00
- 2: F1-C2-O5-N6 -62°; C2-O5-N6-C7 -157°; C7-C8-C9-C10 -41° | 3.21

O=C1O[C@H](O)C[C@H]1O:

- 1: O3-C4-O5-H10 61°; C6-C7-O8-H14 153° | 0.00
- 2: O3-C4-O5-H10 70°; C6-C7-O8-H14 169° | 2.22
- 3: O3-C4-O5-H10 -72°; C6-C7-O8-H14 147° | 2.74